Calculated geometry and vibrations (gas phase, Å, at the energy minimum):

O=C(O)COC(=O)CC1CCC1, C8H12O4

24
O=C(O)COC(=O)CC1CCC1
O 0.1326 2.1679 -0.0714
C -0.2434 0.8725 0.0723
C -1.3904 3.1963 1.4862
C 1.6877 -2.5461 -0.1330
O -2.4712 3.9930 1.5678
H -0.1016 -1.7518 0.8163
H -0.5410 4.0552 -0.2662
C 0.5638 -1.4946 -0.0078
O -0.8671 2.6742 2.4286
C 0.9500 -0.0381 0.0778
H 1.6033 0.2472 -0.7490
H -1.7759 2.8151 -0.5746
H 2.0401 -3.0298 0.7754
C -0.0226 -2.0376 -1.3290
H -1.1043 -2.0884 -1.4191
H 1.5035 0.1742 0.9962
C -0.9294 3.0907 0.0504
H 0.3846 -1.4922 -2.1825
H -2.7142 4.0338 2.5008
H 0.1641 -4.0638 -0.5291
C 0.7649 -3.3431 -1.0814
H 2.5414 -2.1353 -0.6741
H 1.2180 -3.8379 -1.9367
O -1.3928 0.5388 0.1820

Frequencies (harmonic, cm-1): 24, 37, 52, 83, 106, 118, 179, 272, 298, 307, 355, 416, 491, 507, 581, 629, 642, 668, 726, 777, 799, 880, 890, 901, 918, 937, 969, 989, 1052, 1065, 1096, 1130, 1160, 1164, 1200, 1210, 1230, 1259, 1260, 1271, 1280, 1298, 1302, 1331, 1362, 1422, 1441, 1462, 1469, 1484, 1492, 1519, 1806, 1844, 3042, 3048, 3052, 3070, 3073, 3090, 3091, 3115, 3125, 3136, 3150, 3778
Zero-point energy: 520 kJ/mol
Entropy at 298.15 K (vibrations below 60 cm^-1 counted as 60): 461.0 J/(mol K)
Rotational constants (GHz): 2.958, 0.373, 0.369

N#C/C=C(\O)COC(F)(F)F, C5H4F3NO2

15
N#C/C=C(\O)COC(F)(F)F
N -1.1641 -3.5718 1.8612
O -0.4324 1.1889 -0.3326
C 0.3144 -0.9678 0.2792
C -0.8875 -1.2307 0.8156
C -0.2309 2.3947 -0.8888
H -1.6751 -0.4986 0.8000
F -1.3464 3.0856 -0.7796
H 0.9889 0.1241 -1.4056
C -1.0961 -2.5064 1.4071
H 1.5363 0.7573 0.1591
F 0.0939 2.3081 -2.1810
O 1.3514 -1.8209 0.2515
H 1.1030 -2.6518 0.6771
F 0.7517 3.0712 -0.2888
C 0.6929 0.3181 -0.3744

Frequencies (harmonic, cm-1): 14, 62, 88, 127, 154, 161, 216, 359, 436, 447, 458, 480, 503, 612, 619, 626, 644, 717, 768, 912, 928, 1041, 1044, 1124, 1177, 1205, 1275, 1276, 1318, 1330, 1383, 1478, 1511, 1713, 2265, 3061, 3112, 3261, 3745
Zero-point energy: 249 kJ/mol
Entropy at 298.15 K (vibrations below 60 cm^-1 counted as 60): 428.7 J/(mol K)
Rotational constants (GHz): 2.738, 0.478, 0.439

C=CCSCBr, C4H7BrS

13
C=CCSCBr
H -1.1686 -0.3308 -1.6637
H -1.6606 -0.4036 1.3634
S 1.2264 0.7379 1.2782
Br 2.2746 0.2418 -1.6415
H -0.1519 1.5371 -0.5064
C -0.3585 1.1368 0.4857
C 1.8275 -0.4717 0.1305
H 2.7455 -0.8880 0.5287
H 1.0935 -1.2485 -0.0557
H -2.2193 -1.5319 -0.7262
H -0.7733 1.9331 1.1025
C -1.2679 -0.0418 0.4207
C -1.5674 -0.6705 -0.7161

Frequencies (harmonic, cm-1): 51, 97, 137, 207, 284, 323, 411, 578, 606, 743, 779, 806, 898, 948, 961, 1017, 1099, 1148, 1216, 1244, 1265, 1324, 1435, 1446, 1477, 1686, 3061, 3104, 3119, 3142, 3168, 3186, 3238
Zero-point energy: 264 kJ/mol
Entropy at 298.15 K (vibrations below 60 cm^-1 counted as 60): 374.2 J/(mol K)
Rotational constants (GHz): 2.669, 1.113, 0.875